Geometry, calculated (gas phase, Å, at the energy minimum):

37
C16H17N3O
C -0.570 3.202 2.373
H 2.656 -1.107 -0.878
H 1.005 0.229 1.852
H -1.393 6.076 3.644
O -0.848 -1.462 -2.933
C 0.117 -2.307 -0.979
H 2.487 -2.699 0.815
H 1.165 -3.101 -2.620
H 0.887 -1.144 -3.995
H -1.206 -3.410 -2.273
H -2.042 -2.119 -1.389
H 0.521 -4.403 -0.719
H -1.458 -0.178 -0.980
C 2.487 -2.100 -1.289
C 0.554 -1.113 -2.960
H 3.350 -2.373 -1.892
C -1.517 3.130 1.324
H -3.055 5.954 1.785
C -0.676 -0.196 -0.216
H 0.271 -3.553 0.811
C -0.635 0.973 0.675
C 0.349 2.138 2.557
N -2.417 4.128 1.109
C 2.219 -3.129 -0.147
H 0.687 -0.101 -2.570
N -0.525 4.270 3.214
C 1.186 -2.154 -2.070
N 0.163 -1.144 -0.094
C -1.104 -2.400 -1.868
C -1.406 5.216 2.987
C -1.532 1.996 0.480
C -2.350 5.146 1.934
H 1.062 2.221 3.365
H 2.816 -4.030 -0.278
C 0.699 -3.469 -0.185
H -2.264 1.961 -0.316
C 0.316 1.052 1.728

Structure: C(=N\[C@]12CCC[C@@H]1COC2)/c1ccc2nccnc2c1

51
C18H27N5O
N 1.321 2.614 0.712
H -1.969 1.325 -2.498
H 1.953 0.098 -1.107
C -0.529 3.267 -1.438
H -0.866 -2.174 -0.872
H 1.869 -2.462 -0.765
H -5.279 -2.358 0.259
C 0.041 4.361 -0.539
H 2.215 -2.089 2.239
N 0.016 -0.758 1.469
H -3.663 -0.696 1.233
H -0.450 3.460 1.353
C -4.260 -2.636 0.497
H 0.792 -3.112 0.471
H -0.248 1.352 0.377
H 0.237 -1.303 -1.911
H -1.371 -0.908 2.901
C 0.713 1.552 -0.097
H -0.686 5.165 -0.404
H -1.475 2.915 -1.018
C 1.460 -2.282 0.235
C 3.501 -1.021 0.890
H 3.353 1.106 0.652
O 0.100 1.137 -2.498
H 0.922 4.800 -1.017
H 2.301 0.459 1.890
C -1.077 -1.229 1.899
H 3.949 -1.178 -0.097
C -2.662 -4.227 0.558
C 2.695 0.270 0.892
H -0.728 3.645 -2.442
N -3.918 -3.904 0.254
H 1.411 2.481 -1.880
H 3.173 -3.139 1.204
H 0.942 4.531 1.423
N -1.355 -0.150 -1.183
C -1.178 0.573 -2.425
N -1.716 -3.428 1.053
C 0.451 2.105 -1.510
C 1.532 0.236 -0.104
C 0.617 -0.997 0.154
C -2.075 -2.159 1.280
C -0.370 -1.215 -1.006
C -3.371 -1.717 1.029
H -2.373 -5.254 0.380
C 0.445 3.777 0.811
H 4.324 -0.945 1.604
H 2.204 2.900 0.301
C 2.609 -2.205 1.227
H -2.298 -0.508 -1.130
H -1.224 -0.075 -3.308

Structure: C(=N/[C@]12CCCC[C@@H]1[C@H]1NCCC[C@@H]1OCNC2)/c1ccncn1

51
C18H27N5O
C -0.697 0.601 -3.419
H -2.978 -1.893 -0.101
H -0.139 -2.226 2.341
C 1.201 -1.590 -0.283
H -3.157 -2.093 2.246
H 1.243 2.204 3.691
N 0.070 1.655 0.562
H -1.230 -1.127 3.145
H 1.441 -2.289 0.520
O 2.038 -0.616 2.153
N 2.064 -0.412 -0.177
H -0.814 1.108 2.315
H 2.678 -0.328 -0.975
H 3.441 0.487 1.094
H -1.055 -2.944 -1.377
H -3.407 2.264 -4.508
C 0.594 2.914 1.071
H -0.132 3.322 1.783
C -1.003 -2.681 -0.319
C -0.405 1.546 -5.458
C 2.856 -0.435 1.040
H -2.892 -3.631 0.093
H 0.935 -0.432 -2.448
H 0.245 1.726 -6.304
C -0.088 0.663 1.619
H -2.620 0.919 -2.514
H 2.806 1.505 3.327
C -2.240 -2.527 1.843
C -0.302 -1.300 -0.203
H 2.294 3.708 2.152
C -1.995 1.103 -3.375
C -1.043 -1.631 2.196
H -2.120 -3.502 2.317
H 2.675 2.430 1.010
N -1.626 2.070 -5.526
C -2.378 -2.699 0.325
H 3.541 -1.290 1.076
C -2.413 1.838 -4.468
C 1.131 0.422 2.538
C -0.808 -0.595 1.095
H 0.662 3.620 0.243
C 1.945 2.751 1.756
N 0.110 0.824 -4.462
H -0.374 -3.433 0.167
H 0.732 1.277 -0.107
H 1.390 -2.118 -1.221
H -1.787 -0.213 0.795
C -0.120 -0.189 -2.314
C 1.831 1.740 2.895
H 0.734 0.010 3.467
N -0.836 -0.511 -1.318

Structure: C(=N\[C@]12CCCC[C@H]1[C@@H]1NCCC[C@@H]1OCNC2)/c1ccncn1

42
C15H24N2O
C 1.113 -2.315 0.005
H -2.161 4.033 -0.432
H -0.086 -2.250 3.231
H 0.231 4.671 0.012
H 1.890 2.877 0.412
C 0.397 -1.683 1.199
H 1.735 -4.013 3.379
H -3.420 0.961 -1.370
H -0.284 -3.535 2.048
C -1.014 -1.267 0.832
H 0.361 1.206 1.286
C 0.359 -2.698 2.342
H 1.234 -1.600 -0.805
N -1.501 -0.297 0.169
H -1.768 -1.969 1.198
C -0.567 1.315 -3.061
H -0.182 0.922 -3.991
C -0.633 0.316 -1.927
N -2.699 1.579 -1.723
H 1.835 -4.614 0.993
H 0.522 -3.164 -0.368
C -1.836 1.933 -0.580
H 3.428 -4.034 1.511
H -2.430 1.867 0.332
C -0.116 3.649 0.171
C 0.983 2.648 -0.149
C -0.760 0.797 -0.490
H -0.380 3.564 1.230
H 1.333 0.529 -0.014
C 1.762 -3.218 2.632
C 2.393 -3.740 1.355
H 1.243 2.708 -1.208
C 0.533 1.235 0.206
H 0.986 -0.825 1.517
H -2.444 0.138 -3.294
C -1.890 0.773 -2.622
H -0.310 2.343 -2.877
H 2.382 -2.411 3.029
H -0.225 -0.670 -2.089
H -1.097 3.608 -1.735
O 2.415 -2.745 0.345
C -1.333 3.375 -0.699

Structure: C(=N/[C@]12CCCC[C@H]1N[C@H]1C[C@H]12)/[C@H]1CCCOC1

42
C15H24N2O
C -1.957 1.153 -2.039
N 1.241 -2.909 0.812
H 2.527 0.841 1.665
H 4.134 0.513 -0.385
H 1.645 0.106 -2.014
C -1.349 2.323 -1.269
C -1.538 2.138 0.235
C 0.673 -2.539 2.084
H -4.021 1.754 -1.831
H 0.868 -0.520 3.052
H 3.132 -0.772 1.318
C -0.674 -1.867 2.131
C 2.243 -1.753 -1.128
C 1.104 -1.769 -0.107
C 1.085 -0.515 0.815
H 2.743 1.561 -0.581
H 1.991 -2.395 -1.974
H 3.124 -2.186 -0.650
N 0.262 0.507 0.170
H 1.002 -3.122 2.931
H -3.627 2.678 0.273
C 0.599 -1.049 2.148
C -0.656 1.076 0.830
H 0.145 -1.780 -0.638
C 2.549 -0.335 -1.595
H -0.869 0.817 1.873
H -1.957 1.361 -3.111
C 3.043 0.526 -0.422
H -0.289 2.422 -1.502
H -3.799 0.008 -2.042
H -1.360 0.257 -1.871
H -3.145 1.593 1.591
H 0.803 -3.738 0.432
H -1.847 3.250 -1.567
C -3.380 0.898 -1.577
O -3.440 0.675 -0.176
H -1.230 -1.929 3.055
H -1.305 3.075 0.755
H -1.276 -1.847 1.233
C 2.506 0.035 0.929
C -3.001 1.815 0.534
H 3.298 -0.355 -2.387

Structure: C(=N\[C@]12CCCC[C@H]1N[C@@H]1C[C@@H]12)/[C@H]1CCCOC1

36
C13H19N3S
C 3.103 -0.034 0.808
C -2.467 -0.787 -0.949
C 1.498 -0.801 -1.063
H 1.910 -1.266 -1.959
C -0.398 0.439 -0.162
H -3.467 -0.650 -1.360
H -2.418 1.120 0.015
C -1.130 -1.692 0.992
H -2.935 -2.566 0.185
C 3.852 -0.595 1.878
H 3.140 1.007 0.528
S 2.573 -2.531 0.817
C -0.488 -0.318 1.165
H 0.485 -0.395 1.647
H -1.331 0.875 -2.661
N -1.864 1.372 -1.954
C -1.832 0.576 -0.737
C 2.343 -0.962 0.146
H 4.505 -0.027 2.521
H -0.482 2.345 0.803
C 0.135 1.868 0.034
N 0.378 -0.219 -1.220
H -1.916 3.227 -1.051
C 3.656 -1.940 2.002
H -0.494 -2.318 0.361
H 0.727 2.325 -1.847
C -2.514 -1.575 0.357
H -1.197 -2.191 1.959
H -1.241 3.218 -2.683
H -1.879 -1.333 -1.692
C -1.265 2.680 -1.737
H -1.118 0.285 1.828
H 4.083 -2.613 2.727
N 0.077 2.694 -1.163
H -3.184 -1.064 1.057
H 1.157 1.843 0.409

Structure: C(=N/[C@]12CCCC[C@@H]1NCNC2)/c1cccs1